# Calculated conformers (gas phase, atoms numbered as in the SMILES, hydrogens last, from a machine-learned potential, ±0.004 eV)

## C[C@@H]1[C@@H](C#Cc2ncoc2O)C[C@]1(Cl)P(C)C

conformer: shape | ΔE (eV)
1: O9-C10-O11-H24 -179°; C12-C13-P15-C16 76° | 0.000
2: O9-C10-O11-H24 180°; C12-C13-P15-C16 175° | 0.066
3: O9-C10-O11-H24 -1°; C12-C13-P15-C16 177° | 0.076
4: O9-C10-O11-H24 -180°; C12-C13-P15-C16 63° | 0.113

## C[C@@H]1[C@H](C#Cc2ncoc2O)C[C@@]1(Cl)P(C)C

1: O9-C10-O11-H24 179°; C12-C13-P15-C16 -76° | 0.000
2: O9-C10-O11-H24 -180°; C12-C13-P15-C16 178° | 0.007
3: O9-C10-O11-H24 -179°; C12-C13-P15-C16 -80° | 0.009
4: O9-C10-O11-H24 179°; C12-C13-P15-C16 48° | 0.070
5: O9-C10-O11-H24 4°; C12-C13-P15-C16 -79° | 0.083

## C[C@@H]1[C@H](C#Cc2ncoc2O)C[C@]1(Cl)P(C)C

1: O9-C10-O11-H24 -180°; C12-C13-P15-C16 176° | 0.000
2: O9-C10-O11-H24 179°; C12-C13-P15-C16 176° | 0.007
3: O9-C10-O11-H24 179°; C12-C13-P15-C16 177° | 0.012
4: O9-C10-O11-H24 -1°; C12-C13-P15-C16 73° | 0.083
5: O9-C10-O11-H24 0°; C12-C13-P15-C16 176° | 0.087

## C[C@@H]1[C@@H](C#N)[C@H](F)CCN1[Si](C)(C)C

1: C9-N10-Si11-C12 52°; C1 on C2 axial; C4 on C3 axial; F7 on C6 axial; Si11 on N10 axial | 0.000
2: C9-N10-Si11-C12 172° | 0.219
3: C9-N10-Si11-C12 -157° | 0.265
4: C9-N10-Si11-C12 52° | 0.284

## C[C@@H]1[C@@H](C#N)[C@@](S)(/C=N\O)[C@H]1CSc1cncn1C(=O)O

1: C3-C6-S7-H27 -172°; C3-C6-C8-N9 168°; C8-N9-O10-H29 180°; C6-C11-C12-S13 175°; C11-C12-S13-C14 -69° | 0.000
2: C3-C6-S7-H27 177°; C3-C6-C8-N9 172°; C8-N9-O10-H29 178°; C6-C11-C12-S13 170°; C11-C12-S13-C14 178° | 0.044
3: C3-C6-S7-H27 178°; C3-C6-C8-N9 175°; C8-N9-O10-H29 -170°; C6-C11-C12-S13 99°; C11-C12-S13-C14 -71° | 0.076
4: C3-C6-S7-H27 177°; C3-C6-C8-N9 172°; C8-N9-O10-H29 178°; C6-C11-C12-S13 170°; C11-C12-S13-C14 -180° | 0.097

## C[C@@H]1[C@@H](C)[C@@H](C#N)C[C@H]1N(C)C

conformer: shape; ΔE (eV)
1: C8-C9-N10-C11 53°; 0.000
2: C8-C9-N10-C11 -69°; 0.052
3: C8-C9-N10-C11 -168°; 0.094
4: C8-C9-N10-C11 -52°; 0.117